**Calculated effects of one substituent (gas phase, 298.15 K, ±0.5 kcal/mol)**

Deprotonation enthalpy:

substituent	molecule	product	deprotonation enthalpy (kcal/mol)
trifluoromethyl	OCCNCC(F)(F)F	OCC[N-]CC(F)(F)F	367.6
acetamido	CC(=O)NCNCCO	CC(=O)NC[N-]CCO	368.7
benzyl	OCCNCCc1ccccc1	OCC[N-]CCc1ccccc1	375.2
aminomethyl	NCCNCCO	NCC[N-]CCO	376.2
vinyl	C=CCNCCO	C=CC[N-]CCO	376.6

Hydrogenation of the C=O bond with [H][H]:

substituent	molecule	product	reaction enthalpy (kcal/mol)
fluoromethyl	CC(=O)CC(O)CF	CC(O)CC(O)CF	-14.7
methylsulfonyl	CC(=O)CC(O)S(C)(=O)=O	CC(O)CC(O)S(C)(=O)=O	-14.3
4-(trifluoromethyl)phenyl	CC(=O)CC(O)c1ccc(C(F)(F)F)cc1	CC(O)CC(O)c1ccc(C(F)(F)F)cc1	-13.6
4-chlorophenyl	CC(=O)CC(O)c1ccc(Cl)cc1	CC(O)CC(O)c1ccc(Cl)cc1	-13.4
ethyl	CCC(O)CC(C)=O	CCC(O)CC(C)O	-12.5

Hydrolysis of the C(=O)-N bond with O:

substituent	molecule	product	reaction enthalpy (kcal/mol)
trifluoromethoxy	O=C(O)N(O)OC(F)(F)F	O=C(O)O + ONOC(F)(F)F	-7.7
methylsulfinyl	CS(=O)N(O)C(=O)O	CS(=O)NO + O=C(O)O	-1.9
mercapto	O=C(O)N(O)S	O=C(O)O + ONS	-1.2
4-methoxyphenyl	COc1ccc(N(O)C(=O)O)cc1	COc1ccc(NO)cc1 + O=C(O)O	1.3
vinyl	C=CN(O)C(=O)O	C=CNO + O=C(O)O	4.3